Reaction thermochemistry, computed (gas phase, 298.15 K, from a machine-learned potential, ±0.9 kcal/mol)

reaction: type | ΔH (kcal/mol)
OC(c1ccccc1)C1CCCNC1 + O[N+](=O)[O-] → O=[N+]([O-])c1ccc(C(O)C2CCCNC2)cc1 + O: nitration of the aromatic ring with nitric acid | -32.8
OC(c1ccccc1)C1CCCNC1 + ClCl → OC(c1ccc(Cl)cc1)C1CCCNC1 + Cl: chlorination of the aromatic ring | -28.9
OC(c1ccccc1)C1CNCOC1 → C(=C1CNCOC1)c1ccccc1 + O: loss of water | 9.4
OC(c1ccccc1)C1CNCOC1 + C → Cc1ccccc1 + OCC1CNCOC1: exchange of groups with methane | 9.4
OC(c1ccccc1)c1[nH]ncc1OC(F)(F)F + C → Cc1ccccc1 + OCc1[nH]ncc1OC(F)(F)F: exchange of groups with methane | 6.2
OC(c1ccccc1)c1[nH]ncc1OC(F)(F)F → O=C(c1ccccc1)c1[nH]ncc1OC(F)(F)F + [H][H]: loss of hydrogen from the alcohol | 12.6
OC(c1ccccc1)c1ccnnc1CCCc1ccccc1 + ClCl → OC(c1ccccc1)c1ccnnc1CCC(Cl)c1ccccc1 + Cl: chlorination of a saturated carbon | -30.7
OC(c1ccccc1)c1ccnnc1CCCc1ccccc1 + ClCl → OC(c1ccccc1)c1c(Cl)cnnc1CCCc1ccccc1 + Cl: chlorination of the aromatic ring | -26.2
OC(c1cccnn1)c1cnncc1CCc1ccc[nH]1 → O=C(c1cccnn1)c1cnncc1CCc1ccc[nH]1 + [H][H]: loss of hydrogen from the alcohol | 17.2
OC(c1cccnn1)c1cnncc1CCc1ccc[nH]1 + ClCl → OC(c1cccnn1)c1c(CCc2ccc[nH]2)cnnc1Cl + Cl: chlorination of the aromatic ring | -30.7
OC(c1cccs1)C1CCCc2cnoc21 → C(=C1CCCc2cnoc21)c1cccs1 + O: loss of water | 3.5
OC(c1cccs1)C1CCCc2cnoc21 + C → Cc1cccs1 + OCC1CCCc2cnoc21: exchange of groups with methane | 5.5